Dissociation curves, computed (isolated molecules, molecules kept rigid in the shapes that they have in contact, zero with the same shapes far apart, machine-learned potential, ±0.004 eV)

CC(=O)CCP and c1ccsc1 (thiophene), P···C

| distance (Å) | energy (eV) |
| --- | --- |
| 3.35 | -0.107 |
| 3.55 | -0.198 |
| 3.75 | -0.219 |
| 3.95 | -0.207 |
| 4.15 | -0.182 |
| 4.45 | -0.140 |
| 4.75 | -0.103 |
| 5.25 | -0.060 |
| 5.75 | -0.034 |
| 6.75 | -0.013 |
| 7.75 | -0.005 |
| 9.75 | -0.001 |

FC1=CCC1 and Clc1ccccc1 (chlorobenzene), C···C

| distance (Å) | energy (eV) |
| --- | --- |
| 2.93 | -0.069 |
| 3.13 | -0.146 |
| 3.33 | -0.163 |
| 3.53 | -0.153 |
| 3.73 | -0.134 |
| 4.03 | -0.102 |
| 4.33 | -0.076 |
| 4.83 | -0.046 |
| 5.33 | -0.028 |
| 6.33 | -0.012 |
| 7.33 | -0.006 |
| 9.33 | -0.002 |

O[C@@H]([SiH3])CBr and c1ccoc1 (furan), Br···C

| distance (Å) | energy (eV) |
| --- | --- |
| 3.47 | -0.085 |
| 3.67 | -0.180 |
| 3.87 | -0.201 |
| 4.07 | -0.189 |
| 4.27 | -0.163 |
| 4.57 | -0.121 |
| 4.87 | -0.086 |
| 5.37 | -0.048 |
| 5.87 | -0.027 |
| 6.87 | -0.010 |
| 7.87 | -0.004 |
| 9.87 | -0.001 |

CO[C@@](C)(O)[SiH3] and C (methane), H···C

| distance (Å) | energy (eV) |
| --- | --- |
| 2.18 | -0.029 |
| 2.38 | -0.069 |
| 2.58 | -0.078 |
| 2.78 | -0.073 |
| 2.98 | -0.063 |
| 3.28 | -0.047 |
| 3.58 | -0.033 |
| 4.08 | -0.018 |
| 4.58 | -0.011 |
| 5.58 | -0.004 |
| 6.58 | -0.002 |
| 8.58 | 0.000 |